Computed electron affinities of radicals (isolated molecules, 298.15 K, from a machine-learned potential, ±0.5 kcal/mol)

radical	anion	electron affinity (kcal/mol)
C#Cc1cnc(C([O])=O)cn1	C#Cc1cnc(C(=O)[O-])cn1	91.1
[C]#Cc1cnc(C(=O)O)cn1	[C-]#Cc1cnc(C(=O)O)cn1	97.8